**Bond dissociation enthalpies, calculated (gas phase, 298.15 K, ±0.02 eV)**

FC(F)c1cnns1

bond: radicals formed; bond dissociation enthalpy (eV)
C-H: FC(F)c1[c]nns1 + [H] (hydrogen atom); 5.074
C-C: F[CH]F + [c]1cnns1; 4.691
C-F: [F] (fluorine atom) + F[CH]c1cnns1; 4.573
C-H: F[C](F)c1cnns1 + [H] (hydrogen atom); 4.003

FC(F)c1cnoc1

C-H: FC(F)c1[c]onc1 + [H] (hydrogen atom); 5.206
C-H: FC(F)c1[c]noc1 + [H] (hydrogen atom); 5.110
C-C: F[CH]F + [c]1cnoc1; 4.883
C-F: [F] (fluorine atom) + F[CH]c1cnoc1; 4.754
C-H: F[C](F)c1cnoc1 + [H] (hydrogen atom); 4.177

FC(F)c1cocn1

C-H: FC(F)c1[c]ocn1 + [H] (hydrogen atom); 5.293
C-H: FC(F)c1co[c]n1 + [H] (hydrogen atom); 5.162
C-C: F[CH]F + [c]1cocn1; 4.817
C-F: [F] (fluorine atom) + F[CH]c1cocn1; 4.678
C-H: F[C](F)c1cocn1 + [H] (hydrogen atom); 4.412

FC(F)c1ncc[nH]1

C-H: FC(F)c1nc[c][nH]1 + [H] (hydrogen atom); 5.231
C-H: FC(F)c1n[c]c[nH]1 + [H] (hydrogen atom); 5.128
C-C: F[CH]F + [c]1ncc[nH]1; 4.806
C-F: [F] (fluorine atom) + F[CH]c1ncc[nH]1; 4.690
N-H: FC(F)C1=NC=C[N]1 + [H] (hydrogen atom); 4.306
C-H: F[C](F)c1ncc[nH]1 + [H] (hydrogen atom); 4.228

FC(F)c1ncco1

C-H: FC(F)c1nc[c]o1 + [H] (hydrogen atom); 5.282
C-H: FC(F)c1n[c]co1 + [H] (hydrogen atom); 5.194
C-C: F[CH]F + [c]1ncco1; 4.774
C-F: [F] (fluorine atom) + F[CH]c1ncco1; 4.626
C-H: F[C](F)c1ncco1 + [H] (hydrogen atom); 4.175

FC(F)c1ncncn1

C-H: FC(F)c1n[c]ncn1 + [H] (hydrogen atom); 4.722
C-F: [F] (fluorine atom) + F[CH]c1ncncn1; 4.611
C-C: F[CH]F + [c]1ncncn1; 4.299
C-H: F[C](F)c1ncncn1 + [H] (hydrogen atom); 4.050

FC(F)c1ncno1

C-H: FC(F)c1n[c]no1 + [H] (hydrogen atom); 5.199
C-C: F[CH]F + [c]1ncno1; 4.691
C-F: [F] (fluorine atom) + F[CH]c1ncno1; 4.621
C-H: F[C](F)c1ncno1 + [H] (hydrogen atom); 4.171

FC(F)c1ncsn1

C-H: FC(F)c1n[c]sn1 + [H] (hydrogen atom); 4.907
C-F: [F] (fluorine atom) + F[CH]c1ncsn1; 4.671
C-C: F[CH]F + [c]1ncsn1; 4.548
C-H: F[C](F)c1ncsn1 + [H] (hydrogen atom); 4.163